## Conformers of ON[C@@H]1NCN[C@H]2CCCCS[C@H]12, computed (isolated molecules, atoms numbered as in the SMILES, hydrogens last, ±0.1 kcal/mol)

conformer  shape                                                                                              energy above the lowest (kcal/mol)
1          H14-O1-N2-C3 86°; O1-N2-C3-N4 -75°; N2 on C3 axial; C8 on C7 equatorial; S12 on C13 equatorial     0.00
2          H14-O1-N2-C3 -114°; O1-N2-C3-N4 -153°; N2 on C3 axial; C8 on C7 equatorial; S12 on C13 equatorial  0.80
3          H14-O1-N2-C3 124°; O1-N2-C3-N4 64°; N2 on C3 axial; C8 on C7 equatorial; S12 on C13 equatorial     2.54
4          H14-O1-N2-C3 -123°; O1-N2-C3-N4 -62°; N2 on C3 axial; C8 on C7 equatorial; S12 on C13 equatorial   2.71